**Calculated geometry (isolated molecules, Å, at the energy minimum)**

26
C8H12NO4P
O -0.33 -1.66 -1.17
P 0.65 -0.81 -0.48
C 1.98 -2.75 0.60
H -2.12 -1.40 -0.60
H 1.27 -3.46 0.17
H 0.89 -0.46 -3.21
C -1.28 0.61 0.93
H 0.58 3.86 0.16
H 1.29 1.17 -2.60
H -2.73 1.81 1.96
H 2.58 0.11 -3.21
C -0.08 0.68 0.21
O -2.77 -1.09 0.05
C -1.14 3.00 1.13
H 2.28 -3.08 1.59
H -2.72 -0.55 1.99
C 1.63 0.15 -2.69
N 0.57 1.82 -0.06
O 1.37 -1.46 0.76
C -2.02 -0.69 1.17
C -1.81 1.81 1.40
O 1.87 -0.38 -1.37
H -1.31 -1.47 1.47
H 2.86 -2.67 -0.04
C 0.04 2.95 0.39
H -1.53 3.95 1.48
SMILES: COP(=O)(OC)c1ncccc1CO

33
C12H16N2O2S
C -1.10 -1.52 -1.62
H 1.46 0.36 -0.23
C 0.53 -1.16 0.94
C -0.42 1.18 0.25
H 1.51 -2.36 -1.29
C 0.08 2.42 -0.39
H 2.28 -0.93 -1.97
H -1.07 -2.35 -0.91
C -0.49 0.31 2.55
C 0.45 -0.05 -0.16
C -0.28 2.48 2.63
H -2.32 1.61 0.30
H -1.19 -1.96 -2.62
C 0.15 -0.65 -1.57
H 0.41 -2.13 0.45
C -0.53 -1.08 2.06
H 1.21 -1.92 -2.96
C -0.36 1.38 1.74
H -2.00 -0.94 -1.43
O -0.49 0.68 3.83
H 2.21 -0.07 2.22
H -0.31 -1.80 2.84
H 0.91 1.10 -2.63
O -1.77 0.95 -0.14
S 2.20 -1.29 1.66
N 0.46 3.42 -0.82
H -0.16 3.53 2.42
H -0.06 -0.00 -3.61
C 0.03 0.45 -2.62
H -1.52 -1.29 1.64
C 1.36 -1.51 -1.96
N -0.36 2.08 3.88
H -0.85 1.07 -2.46
SMILES: CC(C)(C)[C@@H]1[C@@H](S)Cc2oncc2[C@@]1(O)C#N

33
C12H16N2O2S
H 1.95 -2.50 0.63
H 3.11 1.71 -0.60
C 0.85 -0.78 2.33
H 0.51 -3.23 1.33
N -0.89 -2.34 -2.38
C 0.30 -1.12 0.94
H -0.82 1.69 1.57
C -1.20 1.84 -0.50
C 0.11 -0.06 -1.52
C 0.84 -0.09 -0.13
H -1.48 -1.92 1.81
C -0.34 2.07 0.67
H 1.52 1.28 1.38
H 1.85 -0.43 -0.37
C 0.86 -2.51 0.59
H 0.61 -1.61 3.00
C -2.14 1.13 -2.34
H 0.55 -2.86 -0.38
H -1.67 -0.24 1.32
O 1.01 0.27 -2.56
N -2.89 2.12 -1.92
H -1.69 -1.53 0.11
S 2.00 2.46 -0.61
C -0.43 -1.37 -1.96
H 1.93 -0.67 2.32
C -1.23 -1.19 1.04
H 0.40 0.12 2.75
C 0.99 1.34 0.44
O -2.29 2.58 -0.74
H -2.41 0.61 -3.24
C -1.04 0.91 -1.46
H 1.34 1.16 -2.37
H -0.17 3.14 0.83
SMILES: CC(C)(C)[C@@H]1[C@@H](S)Cc2oncc2[C@]1(O)C#N

40
C15H21N3S
N 3.74 2.96 -3.24
H -0.81 1.79 1.79
H -2.72 0.16 -2.01
C 0.55 1.46 -0.88
H -1.28 -1.86 1.73
H -1.58 0.43 2.59
C -2.02 -2.93 -0.57
H 4.99 1.66 -2.30
H 3.25 0.67 -0.82
C 3.97 2.00 -2.35
H -3.72 -1.89 -1.34
H 1.02 -2.65 2.08
C -2.08 -0.49 -1.41
H 1.65 -1.13 3.75
C -0.62 -0.09 0.73
C -1.97 0.09 0.01
C 1.54 2.95 -2.60
H -2.50 -2.24 -2.55
C 1.70 1.93 -1.65
S -0.26 -2.72 -0.23
C -0.40 -1.55 1.15
H -0.11 -1.32 3.80
C -2.64 -1.90 -1.52
C -0.69 0.74 2.04
C 0.74 -0.95 3.19
H -2.17 1.16 -0.03
H 0.42 1.07 3.86
N 2.51 3.45 -3.36
H -0.36 2.05 -1.01
H -2.13 -3.94 -0.97
H -2.53 -2.93 0.40
C 0.54 0.53 2.92
H 0.56 3.40 -2.76
C 0.55 0.39 -0.09
H -2.76 -0.33 0.65
C 2.99 1.45 -1.53
H -1.09 -0.46 -1.88
N 0.83 -1.67 1.92
H 1.43 0.92 2.42
H 1.45 -0.20 0.01
SMILES: C(=C\[C@@]12CCCCS[C@H]1NCCC2)/c1ccnnc1

27
C11H13ClO2
O 0.48 -0.80 2.40
H 0.77 1.97 2.25
C -0.69 3.44 1.69
H 1.55 -0.51 -2.32
C 0.14 -0.90 -0.75
C 0.15 -2.02 -2.90
H -2.37 -3.19 -0.95
H -1.11 0.80 1.08
H 0.57 -2.16 -3.88
C -0.95 -2.76 -2.50
O 2.47 -0.95 1.38
H -0.25 4.26 2.25
H 1.61 0.57 -0.28
H 2.66 -1.43 2.19
C 0.69 -1.09 -2.02
Cl -1.64 -3.92 -3.59
C -0.96 -1.66 -0.37
H -1.49 3.01 2.30
H 1.15 2.82 0.77
H -0.68 1.63 -0.41
C -1.51 -2.59 -1.24
H -1.39 -1.54 0.62
C 1.18 -0.57 1.45
C 0.34 2.37 1.34
C 0.72 0.14 0.19
H -1.15 3.85 0.79
C -0.28 1.24 0.52
SMILES: CCC[C@@H](C(=O)O)c1ccc(Cl)cc1

20
C7H10N2S
H 1.80 -0.87 0.05
H -2.25 -1.85 0.29
H 1.64 3.39 0.73
C -1.27 -2.21 -0.02
H 2.38 2.57 2.21
H -1.32 -2.50 -1.07
H -1.01 -3.08 0.58
N -0.27 -1.18 0.22
C -0.00 1.25 0.08
C -1.69 1.44 -1.64
C -0.60 0.08 -0.31
H 1.06 0.57 1.80
C 1.70 2.52 1.37
C 0.97 1.42 1.15
H -2.39 1.77 -2.39
S -0.66 2.55 -0.84
H 1.31 -2.52 0.43
N -1.56 0.19 -1.28
C 1.06 -1.64 -0.15
H 1.12 -1.90 -1.22
SMILES: C=Cc1scnc1N(C)C